Calculated heats of reaction (isolated molecules, 298.15 K, ±0.4 to 0.9 kcal/mol)

| reaction | type | ΔH (kcal/mol) |
| --- | --- | --- |
| COP(=O)(C=CCO)OC + [H][H] (hydrogen) = COP(=O)(CCCO)OC | hydrogenation of the C=C bond | -30.8 |
| COP(=O)(C=CCO)OC + Br (hydrogen bromide) = COP(=O)(OC)C(Br)CCO | addition of hydrogen bromide to the C=C bond | -13.6 |
| COP(=O)(C=CCO)OC + Cl (hydrogen chloride) = COP(=O)(CC(Cl)CO)OC | addition of hydrogen chloride to the C=C bond | -16.4 |
| COP(=O)(C=CCO)OC + O (water) = COP(=O)(OC)C(O)CCO | addition of water to the C=C bond | -10.9 |
| NCC1=CCC1 + BrBr (bromine) = NCC1(Br)CCC1Br | addition of bromine to the C=C bond | -36.1 |
| NCC1=CCC1 + O (water) = NCC1CCC1O | addition of water to the C=C bond | -15.8 |
| NCC1=CCC1 + Cl (hydrogen chloride) = NCC1(Cl)CCC1 | addition of hydrogen chloride to the C=C bond | -22.0 |
| NCC1=CCC1 + [H][H] (hydrogen) = NCC1CCC1 (aminomethylcyclobutane) | hydrogenation of the C=C bond | -31.0 |
| CSc1cscc1S + O[N+](=O)[O-] (nitric acid) = CSc1csc([N+](=O)[O-])c1S + O (water) | nitration of the aromatic ring with nitric acid | -27.0 |
| CSc1cscc1S + OO (hydrogen peroxide) = CS(=O)c1cscc1S + O (water) | oxidation of the sulfur atom with hydrogen peroxide | -50.0 |
| CSc1cscc1S + ClCl (chlorine) = CSc1c(S)csc1Cl + Cl (hydrogen chloride) | chlorination of the aromatic ring | -24.9 |
| CSc1cscc1S + ClCl (chlorine) = Sc1cscc1SCCl + Cl (hydrogen chloride) | chlorination of a saturated carbon | -27.0 |
| NC(=O)C1COCO1 + ClCl (chlorine) = NC(=O)C1OCOC1Cl + Cl (hydrogen chloride) | chlorination of a saturated carbon | -32.0 |
| NC(=O)C1COCO1 + O (water) = N (ammonia) + O=C(O)C1COCO1 | hydrolysis of the C(=O)-N bond | 4.5 |
| NC(=O)C1COCO1 + ClCl (chlorine) = NC(=O)C1COC(Cl)O1 + Cl (hydrogen chloride) | chlorination of a saturated carbon | -35.7 |
| NC(=O)C1COCO1 + C (methane) = CC1COCO1 + NC=O (formamide) | exchange of groups with methane | 8.5 |
| COC(=O)c1nc2ccc([N+](=O)[O-])cc2[nH]1 + O (water) = CO (methanol) + O=C(O)c1nc2ccc([N+](=O)[O-])cc2[nH]1 | hydrolysis of the C(=O)-O bond | 3.9 |
| COC(=O)c1nc2ccc([N+](=O)[O-])cc2[nH]1 + ClCl (chlorine) = COC(=O)c1nc2ccc([N+](=O)[O-])c(Cl)c2[nH]1 + Cl (hydrogen chloride) | chlorination of the aromatic ring | -22.4 |
| COC(=O)c1nc2ccc([N+](=O)[O-])cc2[nH]1 + ClCl (chlorine) = COC(=O)c1nc2c(Cl)cc([N+](=O)[O-])cc2[nH]1 + Cl (hydrogen chloride) | chlorination of the aromatic ring | -26.8 |
| COC(=O)c1nc2ccc([N+](=O)[O-])cc2[nH]1 + 3 [H][H] (hydrogen) = COC(=O)c1nc2ccc(N)cc2[nH]1 + 2 O (water) | reduction of the nitro group with hydrogen | -109.0 |
| NC(O)CCl = NC(=O)CCl + [H][H] (hydrogen) | loss of hydrogen from the alcohol | 3.6 |
| NC(O)CCl = NC=CCl + O (water) | loss of water | 11.5 |
| NC(O)CCl = C=C(N)O + Cl (hydrogen chloride) | loss of hydrogen chloride | 9.9 |
| NC(O)CCl + C (methane) = CC(N)O + CCl (chloromethane) | exchange of groups with methane | 5.2 |
| CN(C)CNS(=O)(=O)c1cccc(C#N)c1 + ClCl (chlorine) = CN(C)CNS(=O)(=O)c1cccc(C#N)c1Cl + Cl (hydrogen chloride) | chlorination of the aromatic ring | -25.1 |
| CN(C)CNS(=O)(=O)c1cccc(C#N)c1 + ClCl (chlorine) = CN(C)CNS(=O)(=O)c1cc(C#N)ccc1Cl + Cl (hydrogen chloride) | chlorination of the aromatic ring | -26.3 |
| CN(C)CNS(=O)(=O)c1cccc(C#N)c1 + ClCl (chlorine) = CN(CCl)CNS(=O)(=O)c1cccc(C#N)c1 + Cl (hydrogen chloride) | chlorination of a saturated carbon | -31.9 |
| CN(C)CNS(=O)(=O)c1cccc(C#N)c1 + ClCl (chlorine) = CN(C)C(Cl)NS(=O)(=O)c1cccc(C#N)c1 + Cl (hydrogen chloride) | chlorination of a saturated carbon | -34.2 |
| NOC(=O)CC(=O)O + C (methane) = CCC(=O)O (propionic acid) + NOC=O | exchange of groups with methane | 5.9 |
| NOC(=O)CC(=O)O + CO (methanol) = COC(=O)CC(=O)ON + O (water) | esterification with methanol | -5.3 |
| NOC(=O)CC(=O)O = CC(=O)ON + O=C=O (carbon dioxide) | loss of carbon dioxide | -10.6 |
| NOC(=O)CC(=O)O + ClCl (chlorine) = NOC(=O)C(Cl)C(=O)O + Cl (hydrogen chloride) | chlorination of a saturated carbon | -20.2 |
| CC(Br)Oc1ncc([Si](C)(C)C)s1 + O[N+](=O)[O-] (nitric acid) = CC(Br)Oc1nc([N+](=O)[O-])c([Si](C)(C)C)s1 + O (water) | nitration of the aromatic ring with nitric acid | -28.7 |
| CC(Br)Oc1ncc([Si](C)(C)C)s1 = C=COc1ncc([Si](C)(C)C)s1 + Br (hydrogen bromide) | loss of hydrogen bromide | 19.2 |
| CC(Br)Oc1ncc([Si](C)(C)C)s1 + ClCl (chlorine) = CC(Br)Oc1nc(Cl)c([Si](C)(C)C)s1 + Cl (hydrogen chloride) | chlorination of the aromatic ring | -28.9 |
| CC(Br)Oc1ncc([Si](C)(C)C)s1 + C (methane) = CC (ethane) + C[Si](C)(C)c1cnc(OCBr)s1 | exchange of groups with methane | 8.1 |
| O=[N+]([O-])c1ccc2c(O)c[nH]c2c1 + 3 [H][H] (hydrogen) = Nc1ccc2c(O)c[nH]c2c1 + 2 O (water) | reduction of the nitro group with hydrogen | -106.8 |
| O=[N+]([O-])c1ccc2c(O)c[nH]c2c1 + O[N+](=O)[O-] (nitric acid) = O=[N+]([O-])c1ccc2c(O)c[nH]c2c1[N+](=O)[O-] + O (water) | nitration of the aromatic ring with nitric acid | -21.2 |
| O=[N+]([O-])c1ccc2c(O)c[nH]c2c1 + ClCl (chlorine) = O=[N+]([O-])c1cc(Cl)c2c(O)c[nH]c2c1 + Cl (hydrogen chloride) | chlorination of the aromatic ring | -30.0 |
| O=[N+]([O-])c1ccc2c(O)c[nH]c2c1 + ClCl (chlorine) = O=[N+]([O-])c1ccc2c(O)c[nH]c2c1Cl + Cl (hydrogen chloride) | chlorination of the aromatic ring | -23.2 |
| N#CC1CCN(Cl)C1 + ClCl (chlorine) = N#CC1CN(Cl)CC1Cl + Cl (hydrogen chloride) | chlorination of a saturated carbon | -26.5 |
| N#CC1CCN(Cl)C1 + ClCl (chlorine) = N#CC1CC(Cl)N(Cl)C1 + Cl (hydrogen chloride) | chlorination of a saturated carbon | -31.3 |
| N#CC1CCN(Cl)C1 + O (water) = NC(=O)C1CCN(Cl)C1 | addition of water to the C≡N bond | -19.4 |
| N#CC1CCN(Cl)C1 + C (methane) = C#N (hydrogen cyanide) + CC1CCN(Cl)C1 | exchange of groups with methane | 8.3 |
| C=CN1CCOC(C2CC2)C1 + O (water) = OCCN1CCOC(C2CC2)C1 | addition of water to the C=C bond | -5.4 |
| C=CN1CCOC(C2CC2)C1 + ClCl (chlorine) = C=CN1CCOC(C2CC2Cl)C1 + Cl (hydrogen chloride) | chlorination of a saturated carbon | -28.4 |
| C=CN1CCOC(C2CC2)C1 + [H][H] (hydrogen) = C=CN1CCOC(CCC)C1 | opening of the three-membered ring with hydrogen | -36.3 |
| C=CN1CCOC(C2CC2)C1 + [H][H] (hydrogen) = C=CN1CCOC(C(C)C)C1 | opening of the three-membered ring with hydrogen | -37.3 |